Conformers, calculated (isolated molecules, atoms numbered as in the SMILES, hydrogens last, ±0.004 eV):

NNc1nsc(OC(F)(F)F)c1/N=C\c1nccn1/C=N/O:

conformer	shape	relative energy (eV)
1	H23-N1-N2-C3 -84°; N1-N2-C3-N4 15°; S5-C6-O7-C8 -88°; C6-O7-C8-F9 63°; C6-C12-N13-C14 53°	0.000
2	H23-N1-N2-C3 85°; N1-N2-C3-N4 -14°; S5-C6-O7-C8 -91°; C6-O7-C8-F9 59°; C6-C12-N13-C14 -142°	0.104
3	H23-N1-N2-C3 -29°; N1-N2-C3-N4 -17°; S5-C6-O7-C8 -30°; C6-O7-C8-F9 -58°; C6-C12-N13-C14 -50°	0.106
4	H23-N1-N2-C3 26°; N1-N2-C3-N4 8°; S5-C6-O7-C8 -90°; C6-O7-C8-F9 -178°; C6-C12-N13-C14 -103°	0.113
5	H23-N1-N2-C3 86°; N1-N2-C3-N4 -13°; S5-C6-O7-C8 -95°; C6-O7-C8-F9 178°; C6-C12-N13-C14 -114°	0.154

NNc1nsc(OC(F)(F)F)c1/N=C\c1nccn1/C=N\O:

conformer	shape	relative energy (eV)
1	H23-N1-N2-C3 86°; N1-N2-C3-N4 -17°; S5-C6-O7-C8 53°; C6-O7-C8-F9 176°; C6-C12-N13-C14 -49°	0.000
2	H23-N1-N2-C3 82°; N1-N2-C3-N4 -15°; S5-C6-O7-C8 96°; C6-O7-C8-F9 -179°; C6-C12-N13-C14 122°	0.062
3	H23-N1-N2-C3 -27°; N1-N2-C3-N4 -12°; S5-C6-O7-C8 -97°; C6-O7-C8-F9 178°; C6-C12-N13-C14 -119°	0.083

NNc1nscc1[C@H](NN)c1nncc(N)n1:

conformer	shape	relative energy (eV)
1	H18-N1-N2-C3 -25°; N1-N2-C3-N4 -13°; C6-C7-C8-N9 -124°; C7-C8-N9-N10 55°; C8-N9-N10-H24 -36°; hydrogen bond N2-H···N17 2.05 Å	0.000
2	H18-N1-N2-C3 -27°; N1-N2-C3-N4 -12°; C6-C7-C8-N9 127°; C7-C8-N9-N10 -62°; C8-N9-N10-H24 87°; hydrogen bond N10-H···N17 2.21 Å	0.003
3	H18-N1-N2-C3 -20°; N1-N2-C3-N4 -22°; C6-C7-C8-N9 -137°; C7-C8-N9-N10 170°; C8-N9-N10-H24 -30°; hydrogen bond N2-H···N17 2.22 Å	0.021
4	H18-N1-N2-C3 -79°; N1-N2-C3-N4 15°; C6-C7-C8-N9 -128°; C7-C8-N9-N10 174°; C8-N9-N10-H24 -33°	0.027